Computed geometry (gas phase, Å, at the energy minimum):

**CN(C)c1ccc(C(=O)O)nn1, C7H9N3O2**

21
CN(C)c1ccc(C(=O)O)nn1
C 0.5403 -2.7546 -0.0512
N 0.3400 -1.5844 0.7773
C 0.8668 -1.5977 2.1321
C 0.0456 -0.3940 0.1957
C -0.2990 -0.2953 -1.1767
C -0.6304 0.9392 -1.6591
C -0.5942 2.0111 -0.7613
C -0.9516 3.3982 -1.1850
O -1.2911 3.6679 -2.3061
O -0.8646 4.3083 -0.2124
N -0.2375 1.8695 0.5052
N 0.0942 0.6869 0.9972
H 0.7329 -3.6045 0.5959
H -0.3519 -2.9764 -0.6355
H 1.3875 -2.6413 -0.7339
H 1.8989 -1.2416 2.1702
H 0.2673 -0.9556 2.7678
H 0.8249 -2.6179 2.5027
H -0.2998 -1.1616 -1.8184
H -0.9093 1.1121 -2.6876
H -0.5688 3.8316 0.5832

Rotational constants (GHz): 2.734, 0.502, 0.426

**CP(C)c1nnc(Oc2cnccn2)cc1C(=O)NN, C11H13N6O2P**

33
CP(C)c1nnc(Oc2cnccn2)cc1C(=O)NN
C 0.0135 -3.2697 -1.7495
P -0.1564 -1.6224 -2.5092
C 1.5331 -1.3845 -3.1923
C -0.0208 -0.5344 -1.0289
N 0.0116 -1.1675 0.1423
N 0.1020 -0.4897 1.2910
C 0.1922 0.8204 1.2468
O 0.3585 1.4980 2.4138
C -0.0877 0.8949 3.5672
C 0.8118 0.7566 4.6203
N 0.4219 0.2547 5.7862
C -0.8607 -0.1103 5.8737
C -1.7412 0.0422 4.8127
N -1.3564 0.5615 3.6437
C 0.1844 1.5711 0.0718
C 0.0427 0.8800 -1.1055
C 0.0122 1.7215 -2.3533
O 0.6583 2.7563 -2.4176
N -0.7912 1.3026 -3.3552
N -0.7474 1.9532 -4.6025
H 0.8791 -3.3246 -1.0934
H -0.8773 -3.5031 -1.1719
H 0.1082 -3.9924 -2.5601
H 1.6554 -0.3613 -3.5450
H 2.2977 -1.6035 -2.4475
H 1.6587 -2.0503 -4.0454
H 1.8437 1.0581 4.5071
H -1.1900 -0.5313 6.8131
H -2.7787 -0.2490 4.9006
H 0.2765 2.6466 0.0869
H -1.1341 0.3523 -3.3781
H -1.4589 2.6754 -4.5943
H 0.1396 2.4486 -4.6276

Rotational constants (GHz): 0.625, 0.157, 0.136